## Isomers (computed, isolated molecules, 298.15 K)

### C11H23N5O2S (±0.8 kcal/mol)

| isomer | ΔH relative to the lowest isomer listed (kcal/mol) |
| --- | --- |
| CN[C@@H]([C@@](C)(c1cn[nH]n1)[C@H](N)C(C)C)S(C)(=O)=O | 3.9 |
| CN(C)[C@@H]1[C@H](S(N)(=O)=O)N[C@]23CNC[C@H]2NCC[C@@H]13 | 0.0 |

### C5H8F2O3S (±0.2 kcal/mol)

| isomer | ΔH relative to the lowest isomer listed (kcal/mol) |
| --- | --- |
| C[S@@](=O)CC(=O)[C@@H](O)C(F)F | 0.7 |
| C[S@@](=O)CC(=O)[C@H](O)C(F)F | 0.0 |

### C20H24F3P (±0.3 kcal/mol)

| isomer | ΔH relative to the lowest isomer listed (kcal/mol) |
| --- | --- |
| CP(C)[C@@H]1[C@@H](C#Cc2ccccc2)CC[C@H]2CCC[C@@]21C(F)(F)F | 4.8 |
| CP(C)[C@@H]1[C@H](C#Cc2ccccc2)CC[C@@H]2CCC[C@]21C(F)(F)F | 4.8 |
| CP(C)[C@@H]1[C@H](C#Cc2ccccc2)CC[C@@H]2CCC[C@@]21C(F)(F)F | 0.1 |
| CP(C)[C@@H]1[C@@H](C#Cc2ccccc2)CC[C@@H]2CCC[C@@]21C(F)(F)F | 0.0 |

### C9H10ClNO2 (±0.6 kcal/mol)

| isomer | ΔH relative to the lowest isomer listed (kcal/mol) |
| --- | --- |
| COc1ccc([C@@H](CCl)N=O)cc1 | 60.9 |
| O=N[C@@H](CCl)COc1ccccc1 | 60.9 |
| O=N[C@@H](CO)Cc1ccc(Cl)cc1 | 53.4 |
| CC(=O)ONCc1ccc(Cl)cc1 | 24.2 |
| N=C(Cc1ccc(Cl)cc1)OCO | 0.0 |